Computed forces (±0.2 kcal/mol/Å), one bond to hydrogen stretched or pressed. Atoms in the order of the SMILES, hydrogens last

molecule                    bond     relaxed length (Å)  length (Å)  force on H, away from its neighbour (kcal/mol/Å)  energy above the relaxed shape (kcal/mol)
C=CCC/C(=N/CCC(C)=O)OC      C13–H30  1.085               0.998       87.4                                              3.5
C=CCCC(=O)OCCN              C2–H13   1.086               0.955       151.1                                             8.7
COc1ccc(CC(=O)N(C)CCl)cc1   C12–H27  1.081               0.994       90.0                                              3.6
C=CO[C@H](C=C)[N+](=O)[O-]  C6–H15   1.080               1.295       -97.8                                             12.8